# Enthalpies of homolysis (calculated, gas phase, 298.15 K, ±2 kJ/mol)

## O=C(O)N1CCC(Cl)C1

bond: radicals formed | enthalpy of homolysis (kJ/mol)
- C-Cl: O=C(O)N1C[CH]CC1 + [Cl] (chlorine atom) | 351
- C-H: O=C(O)N1[CH]C(Cl)CC1 + [H] (hydrogen atom) | 375
- C-H: O=C(O)N1[CH]CC(Cl)C1 + [H] (hydrogen atom) | 392
- C-N: O=[C]O + ClC1CC[N]C1 | 400
- C-H: O=C(O)N1CC[C](Cl)C1 + [H] (hydrogen atom) | 407
- C-H: O=C(O)N1C[CH]C(Cl)C1 + [H] (hydrogen atom) | 412
- C-O: O=[C]N1CCC(Cl)C1 + [OH] (hydroxyl radical) | 457
- O-H: [O]C(=O)N1CCC(Cl)C1 + [H] (hydrogen atom) | 458

## O=C(O)N1CCC(O)C1

- C-H: O=C(O)N1[CH]C(O)CC1 + [H] (hydrogen atom) | 384
- C-H: O=C(O)N1[CH]CC(O)C1 + [H] (hydrogen atom) | 388
- C-O: O=C(O)N1C[CH]CC1 + [OH] (hydroxyl radical) | 398
- C-H: O=C(O)N1CC[C](O)C1 + [H] (hydrogen atom) | 402
- C-N: O=[C]O + OC1CC[N]C1 | 404
- C-H: O=C(O)N1C[CH]C(O)C1 + [H] (hydrogen atom) | 418
- O-H: [O]C1CCN(C(=O)O)C1 + [H] (hydrogen atom) | 445
- C-O: O=[C]N1CCC(O)C1 + [OH] (hydroxyl radical) | 457
- O-H: [O]C(=O)N1CCC(O)C1 + [H] (hydrogen atom) | 457